Computed forces (eV/Å, ±0.009) and positions (Å), distorted molecules. Atoms in the order of the SMILES, hydrogens last

## C/C=C/CC#N

Energy above the relaxed shape: 1.254 eV

atom  Fx (eV/Å)  Fy (eV/Å)  Fz (eV/Å)  x (Å)   y (Å)   z (Å)
C1    -1.920     1.548      1.654      -0.323  1.936   0.878
C2    9.360      3.339      -4.019     -0.049  0.693   0.276
C3    -4.058     -4.758     0.558      -0.540  -0.439  0.145
C4    0.198      0.263      -0.004     -0.100  -1.699  -0.553
C5    0.105      0.060      -0.043     1.185   -1.565  -1.236
N6    -0.044     -0.018     0.021      2.201   -1.444  -1.773
H7    -0.341     0.701      0.439      -1.288  1.780   1.356
H8    0.058      -0.219     -0.106     0.394   2.237   1.642
H9    0.048      -0.206     -0.128     -0.414  2.768   0.180
H10   -2.921     -0.138     1.570      1.098   0.759   -0.338
H11   -0.455     -0.706     0.000      -1.495  -0.512  0.653
H12   -0.012     0.064      0.033      -0.845  -2.004  -1.289
H13   -0.019     0.070      0.024      -0.018  -2.519  0.163

## O=C(O)C#CCC1CC1

Energy above the relaxed shape: 1.192 eV

atom  Fx (eV/Å)  Fy (eV/Å)  Fz (eV/Å)  x (Å)   y (Å)   z (Å)
O1    0.003      0.033      0.035      -3.209  0.658   1.214
C2    -0.005     -0.005     -0.016     -2.971  -0.177  0.382
O3    -0.018     -0.025     -0.009     -3.914  -0.950  -0.185
C4    0.040      -0.019     -0.018     -1.655  -0.472  -0.129
C5    -0.017     -0.057     0.000      -0.535  -0.687  -0.524
C6    0.116      -0.696     0.158      0.826   -0.933  -0.987
C7    -0.512     -2.666     -0.731     1.860   -0.027  -0.347
C8    -0.768     -1.843     2.083      1.722   0.413   1.079
C9    6.950      6.709      -1.385     1.388   1.258   -0.007
H10   0.008      0.005      -0.005     -4.751  -0.685  0.219
H11   0.023      0.044      -0.008     0.846   -0.810  -2.071
H12   -0.087     -0.051     -0.079     1.071   -1.978  -0.782
H13   -0.064     0.385      -0.144     2.865   -0.230  -0.688
H14   0.168      -0.592     0.245      0.830   0.113   1.610
H15   -0.061     0.399      -0.106     2.617   0.476   1.679
H16   -3.081     0.662      -0.483     0.536   1.745   -0.232
H17   -2.696     -2.281     0.463      2.316   2.139   -0.200

## CN(C)/C=C/C=N\CC(=O)O

Energy above the relaxed shape: 0.144 eV

atom  Fx (eV/Å)  Fy (eV/Å)  Fz (eV/Å)  x (Å)   y (Å)   z (Å)
C1    -0.012     -0.010     0.012      -2.196  0.863   -2.903
N2    0.012      0.008      0.015      -1.729  0.738   -1.539
C3    -0.008     0.001      -0.011     -2.675  0.249   -0.563
C4    0.013      0.011      -0.025     -0.406  0.607   -1.295
C5    -0.028     0.010      -0.004     0.174   0.147   -0.155
C6    0.060      -0.032     0.038      1.609   0.144   -0.054
N7    0.033      0.078      -0.088     2.330   -0.257  0.929
C8    1.826      2.786      0.766      1.664   -0.771  2.109
C9    0.077      0.070      -0.001     2.690   -1.165  3.162
O10   -0.009     -0.014     0.000      2.379   -1.611  4.233
O11   -0.022     -0.019     0.043      3.958   -0.976  2.790
H12   0.013      0.007      -0.009     -1.419  1.318   -3.510
H13   -0.004     -0.002     -0.006     -2.453  -0.109  -3.334
H14   -0.005     0.001      -0.005     -3.077  1.501   -2.933
H15   0.010      -0.002     0.003      -3.676  0.559   -0.854
H16   0.000      -0.001     0.000      -2.452  0.672   0.415
H17   -0.001     0.000      0.001      -2.651  -0.842  -0.485
H18   -0.015     -0.008     0.019      0.232   0.932   -2.110
H19   -0.002     -0.005     0.008      -0.423  -0.216  0.668
H20   -0.008     -0.004     -0.002     2.154   0.523   -0.918
H21   0.046      0.051      0.017      0.999   -0.035  2.567
H22   -1.974     -2.939     -0.746     1.115   -1.590  1.910
H23   0.000      0.015      -0.027     3.904   -0.608  1.886